## Calculated reaction enthalpies from bond strengths (isolated molecules, 298.15 K, bond dissociation enthalpies in kcal/mol, machine-learned potential, ±0.4 kcal/mol)

O=C1CCC(Cl)N1 + hydrogen fluoride, F → O=C1CCC(F)(Cl)N1 + hydrogen, [H][H]; broken C-H in O=C1CCC(Cl)N1 95.1, F-H in hydrogen fluoride, F 136.3; formed C-F in O=C1CCC(F)(Cl)N1 112.0, H-H in hydrogen, [H][H] 104.1; ΔH 231.4 - 216.1 = 15.3 kcal/mol

CCC1CN1 + chloromethane, CCl → CCC1CN1C + hydrogen chloride, Cl; broken N-H in CCC1CN1 94.4, C-Cl in chloromethane, CCl 83.6; formed N-C in CCC1CN1C 78.6, H-Cl in hydrogen chloride, Cl 103.0; ΔH 178.0 - 181.6 = -3.6 kcal/mol